**Computed tautomers (gas phase, 298.15 K, machine-learned potential, ±0.4 kcal/mol)**

| tautomer A | tautomer B | ΔH (A to B) (kcal/mol) | ΔG (A to B) (kcal/mol) | B at equilibrium (%) |
| --- | --- | --- | --- | --- |
| COC(O)=CC=NCCO | COC(=O)CC=NCCO | -9.4 | -10.7 | >99 |
| COC(=O)C=CNCCO | COC(=O)CC=NCCO | 2.4 | 2.3 | 2 |
| COC(O)=CC=NCCl | COC(=O)CC=NCCl | -8.4 | -9.8 | >99 |
| COC(=O)C=CNCCl | COC(=O)CC=NCCl | 5.3 | 4.7 | <1 |
| COC(O)=CC=NCF | COC(=O)CC=NCF | -9.5 | -10.5 | >99 |
| COC(=O)C=CNCF | COC(=O)CC=NCF | 7.4 | 6.7 | <1 |
| COC(O)=CC=NCN | COC(=O)CC=NCN | -7.9 | -8.7 | >99 |
| COC(=O)C=CNCN | COC(=O)CC=NCN | 6.6 | 6.0 | <1 |
| COC(O)=CC=NCNC(C)=O | COC(=O)CC=NCNC(C)=O | -8.9 | -10.4 | >99 |
| C=C(O)NCN=CCC(=O)OC | COC(=O)CC=NCNC(C)=O | -25.8 | -26.4 | >99 |
| COC(=O)C=CNCNC(C)=O | COC(=O)CC=NCNC(C)=O | 7.1 | 6.3 | <1 |
| COC(O)=CC=NCO | COC(=O)CC=NCO | -9.3 | -10.8 | >99 |
| COC(=O)C=CNCO | COC(=O)CC=NCO | 7.5 | 6.6 | <1 |